Calculated bond dissociation enthalpies (isolated molecules, 298.15 K, some bonds left out, ±0.5 kcal/mol)

CC(C)c1cccc(OCBr)c1

bond,radicals formed,bond dissociation enthalpy (kcal/mol)
C-H,CC(C)c1cc[c]c(OCBr)c1 + hydrogen atom ([H]),113.4
C-H,CC(C)c1[c]ccc(OCBr)c1 + hydrogen atom ([H]),113.3
C-H,CC(C)c1c[c]cc(OCBr)c1 + hydrogen atom ([H]),112.7
C-H,CC(C)c1[c]c(OCBr)ccc1 + hydrogen atom ([H]),111.9
C-H,[CH2]C(C)c1cccc(OCBr)c1 + hydrogen atom ([H]),101.6
C-C,isopropyl radical (C[CH]C) + BrCOc1c[c]ccc1,101.3
C-O,CC(C)c1c[c]ccc1 + [O]CBr,100.4
C-H,CC(C)c1cccc(O[CH]Br)c1 + hydrogen atom ([H]),97.1
C-H,C[C](C)c1cccc(OCBr)c1 + hydrogen atom ([H]),86.9
C-C,methyl radical ([CH3]) + C[CH]c1cccc(OCBr)c1,76.9
C-Br,[CH2]Oc1cccc(C(C)C)c1 + bromine atom ([Br]),68.7
C-O,CC(C)c1cccc([O])c1 + [CH2]Br,66.3

CC(=O)C1CCC(C2CC2)C1

bond,radicals formed,bond dissociation enthalpy (kcal/mol)
C-H,CC(=O)C1CCC(C2[CH]C2)C1 + hydrogen atom ([H]),108.9
C-H,CC(=O)C1CCC([C]2CC2)C1 + hydrogen atom ([H]),106.5
C-H,CC(=O)C1C[CH]C(C2CC2)C1 + hydrogen atom ([H]),97.5
C-H,CC(=O)C1[CH]CC(C2CC2)C1 + hydrogen atom ([H]),97.0
C-H,CC(=O)C1[CH]C(C2CC2)CC1 + hydrogen atom ([H]),96.5
C-H,[CH2]C(=O)C1CCC(C2CC2)C1 + hydrogen atom ([H]),96.5
C-C,CC(=O)C1C[CH]CC1 + [CH]1CC1,96.1
C-H,CC(=O)C1CC[C](C2CC2)C1 + hydrogen atom ([H]),94.2
C-H,CC(=O)[C]1CCC(C2CC2)C1 + hydrogen atom ([H]),86.6
C-C,methyl radical ([CH3]) + O=[C]C1CCC(C2CC2)C1,84.4
C-C,acetyl radical (C[C]=O) + [CH]1CCC(C2CC2)C1,80.9

COCC=CCC(=O)O

bond,radicals formed,bond dissociation enthalpy (kcal/mol)
C-H,COCC=[C]CC(=O)O + hydrogen atom ([H]),109.9
C-H,COC[C]=CCC(=O)O + hydrogen atom ([H]),109.7
O-H,COCC=CCC([O])=O + hydrogen atom ([H]),109.7
C-O,COCC=CC[C]=O + hydroxyl radical ([OH]),109.2
C-C,[CH2]OC + [CH]=CCC(=O)O,97.6
C-C,[CH]=CCOC + [CH2]C(=O)O,97.2
C-H,[CH2]OCC=CCC(=O)O + hydrogen atom ([H]),96.3
C-O,methyl radical ([CH3]) + [O]CC=CCC(=O)O,84.0
C-H,COCC=C[CH]C(=O)O + hydrogen atom ([H]),81.6
C-H,CO[CH]C=CCC(=O)O + hydrogen atom ([H]),81.1
C-C,[CH2]C=CCOC + O=[C]O,78.0
C-O,methoxy radical (C[O]) + [CH2]C=CCC(=O)O,70.7

CC(=O)Nc1ccc(Oc2nc[nH]n2)nc1C(=O)Oc1nnns1

bond,radicals formed,bond dissociation enthalpy (kcal/mol)
C-H,CC(=O)Nc1ccc(Oc2n[c][nH]n2)nc1C(=O)Oc1nnns1 + hydrogen atom ([H]),118.8
C-H,CC(=O)Nc1c[c]c(Oc2nc[nH]n2)nc1C(=O)Oc1nnns1 + hydrogen atom ([H]),114.9
C-N,CC([NH])=O + O=C(Oc1nnns1)c1[c]ccc(Oc2nc[nH]n2)n1,114.7
C-H,CC(=O)Nc1[c]cc(Oc2nc[nH]n2)nc1C(=O)Oc1nnns1 + hydrogen atom ([H]),113.1
C-C,CC(=O)Nc1[c]nc(Oc2nc[nH]n2)cc1 + O=[C]Oc1nnns1,108.6
N-H,CC(=O)Nc1ccc(OC2=N[N]C=N2)nc1C(=O)Oc1nnns1 + hydrogen atom ([H]),103.9
N-H,CC(=O)[N]c1ccc(Oc2nc[nH]n2)nc1C(=O)Oc1nnns1 + hydrogen atom ([H]),103.4
C-O,CC(=O)Nc1ccc(Oc2nc[nH]n2)nc1C([O])=O + [c]1nnns1,103.2
C-H,[CH2]C(=O)Nc1ccc(Oc2nc[nH]n2)nc1C(=O)Oc1nnns1 + hydrogen atom ([H]),97.8
C-C,methyl radical ([CH3]) + O=[C]Nc1ccc(Oc2nc[nH]n2)nc1C(=O)Oc1nnns1,89.8
C-N,acetyl radical (C[C]=O) + [NH]c1ccc(Oc2nc[nH]n2)nc1C(=O)Oc1nnns1,85.7
C-O,CC(=O)Nc1cc[c]nc1C(=O)Oc1nnns1 + [O]c1nc[nH]n1,83.9
C-O,CC(=O)Nc1ccc(Oc2nc[nH]n2)nc1[C]=O + [O]c1nnns1,79.4